Electron affinities of radicals, computed (isolated molecules, 298.15 K, from a machine-learned potential, ±2 kJ/mol)

radical: anion | electron affinity (kJ/mol)
O=C1[CH]C(CO)CCN1Cc1ccccc1: O=C1[CH-]C(CO)CCN1Cc1ccccc1 | 185.4
O=C1[CH]C(CO)CCN1Cl: O=C1[CH-]C(CO)CCN1Cl | 196.3
[O]CC1CCN(Cc2ccccc2)C(=O)C1: O=C1CC(C[O-])CCN1Cc1ccccc1 | 220.9
O=C1[CH]C(CO)CCN1C(F)(F)F: O=C1[CH-]C(CO)CCN1C(F)(F)F | 224.4
[O]CC1CCN(Cl)C(=O)C1: O=C1CC(C[O-])CCN1Cl | 238.4
O=C1[CH]C(CO)CCN1[N+](=O)[O-]: O=C1[CH-]C(CO)CCN1[N+](=O)[O-] | 243.8
[O]CC1CCN(C(F)(F)F)C(=O)C1: O=C1CC(C[O-])CCN1C(F)(F)F | 245.6
[O]CC1CCN([N+](=O)[O-])C(=O)C1: O=C1CC(C[O-])CCN1[N+](=O)[O-] | 259.1